**Computed electron affinities of radicals (gas phase, 298.15 K, ±0.6 kcal/mol)**

radical: anion, electron affinity (kcal/mol)
- [CH2]C(=O)ON1CCOC(C(C)(C)C)C1: [CH2-]C(=O)ON1CCOC(C(C)(C)C)C1, 43.8
- COC(=O)C1C[C](C(C)=O)CCC1=O: COC(=O)C1C[C-](C(C)=O)CCC1=O, 47.1
- COC(=O)C1CC(C(C)=O)C[CH]C1=O: COC(=O)C1CC(C(C)=O)C[CH-]C1=O, 48.0
- [CH2]C(=O)C1CCC(=O)C(C(=O)OC)C1: [CH2-]C(=O)C1CCC(=O)C(C(=O)OC)C1, 54.4
- [CH2]S(=O)(=O)c1ccc2ccc(SC)nc2c1: [CH2-]S(=O)(=O)c1ccc2ccc(SC)nc2c1, 58.7
- C=C[C](OC#N)C(=O)O: C=C[C-](OC#N)C(=O)O, 59.3
- CC(C)(C)c1ccc2c(c1)[N]C=C2Br: CC(C)(C)c1ccc2c(Br)c[n-]c2c1, 61.0
- COC(=O)[C]1CC(C(C)=O)CCC1=O: COC(=O)[C-]1CC(C(C)=O)CCC1=O, 62.8
- C=CC(OC#N)C([O])=O: C=CC(OC#N)C(=O)[O-], 101.4